# Bond lengths and angles of Cc1ccc([C@H]2C(=O)N[C@H]2CC(=O)O)cc1 (computed, isolated molecules, atoms numbered as in the SMILES, hydrogens last)

bond,length (Å)
C1-C2,1.502
C2:C3,1.394
C3:C4,1.391
C4:C5,1.394
C5-C6,1.497
C6-C7,1.543
C7=O8,1.202
C7-N9,1.366
N9-C10,1.460
C10-C11,1.510
C11-C12,1.502
C12=O13,1.205
C12-O14,1.345
C5:C15,1.395
C15:C16,1.389
C16:C2,1.395
C10-C6,1.567

angle,value (degrees)
C1-C2-C3,120.9
C1-C2-C16,121.0
C3-C2-C16,118.1
C2-C3-C4,121.2
C3-C4-C5,120.5
C4-C5-C6,121.7
C4-C5-C15,118.4
C6-C5-C15,119.8
C5-C6-C7,118.0
C5-C6-C10,118.3
C7-C6-C10,85.0
C6-C7-O8,135.4
C6-C7-N9,91.6
O8-C7-N9,133.0